**Calculated conformers of C(#C[C@@H]1C[C@H]2NCS[C@@H]2N1)c1ncn[nH]1 (isolated molecules, atoms numbered as in the SMILES, hydrogens last, ±0.1 kcal/mol)**

conformer: shape; relative energy (kcal/mol)
1: differs in other angles; 0.00
2: differs in other angles; 0.56
3: differs in other angles; 2.46
4: differs in other angles; 3.25